Dissociation curves (computed, gas phase, molecules kept rigid in the shapes that they have in contact, zero with the same shapes far apart, machine-learned potential, ±0.004 eV)

O/N=C/CCCl and Cl, N···H:

distance (Å)  interaction energy (eV)
1.45          -0.115
1.65          -0.277
1.85          -0.312
2.05          -0.292
2.25          -0.251
2.55          -0.186
2.85          -0.131
3.35          -0.071
3.85          -0.039
4.85          -0.013
5.85          -0.004
7.85          0.000

C#C/C=C/C=O and C1CO1, C···O:

distance (Å)  interaction energy (eV)
2.38          -0.091
2.58          -0.196
2.78          -0.219
2.98          -0.207
3.18          -0.181
3.48          -0.139
3.78          -0.105
4.28          -0.066
4.78          -0.043
5.78          -0.020
6.78          -0.012
8.78          -0.005

OC/C=C/F and CCO, H···O:

distance (Å)  interaction energy (eV)
1.50          -0.110
1.70          -0.286
1.90          -0.323
2.10          -0.303
2.30          -0.265
2.60          -0.203
2.90          -0.153
3.40          -0.096
3.90          -0.062
4.90          -0.030
5.90          -0.016
7.90          -0.006

C/C=C/C1CC1 and CC(=O)O, C···H:

distance (Å)  interaction energy (eV)
1.90          -0.119
2.10          -0.227
2.30          -0.253
2.50          -0.239
2.70          -0.209
3.00          -0.159
3.30          -0.116
3.80          -0.067
4.30          -0.038
5.30          -0.013
6.30          -0.005
8.30          -0.001

CN=C=O and C1CO1, C···O:

distance (Å)  interaction energy (eV)
2.46          -0.129
2.66          -0.231
2.86          -0.254
3.06          -0.242
3.26          -0.216
3.56          -0.173
3.86          -0.135
4.36          -0.090
4.86          -0.061
5.86          -0.030
6.86          -0.017
8.86          -0.007

COC=O and CS(C)=O, O···S:

distance (Å)  interaction energy (eV)
3.54          -0.175
3.74          -0.269
3.94          -0.291
4.14          -0.278
4.34          -0.249
4.64          -0.200
4.94          -0.156
5.44          -0.102
5.94          -0.068
6.94          -0.034
7.94          -0.019
9.94          -0.008